## Reaction enthalpies from bond strengths (calculated, isolated molecules, 298.15 K, bond dissociation enthalpies in kJ/mol, ±1.9 kJ/mol)

COCC1OCOO1 + [H][H] → CO + CC1OCOO1
Broken: O-C in COCC1OCOO1 359, H-H in [H][H] 435
Formed: O-H in CO 438, C-H in CC1OCOO1 435
ΔH = 794 - 873 = -79 kJ/mol